Computed conformers (gas phase, atoms numbered as in the SMILES, hydrogens last, ±0.004 eV)

**O=C(NF)Nc1ccco1**

conformer	shape	energy above the lowest (eV)
1	O1-C2-N3-F4 159°; O1-C2-N5-C6 -1°; C2-N5-C6-C7 1°	0.000
2	O1-C2-N3-F4 159°; O1-C2-N5-C6 4°; C2-N5-C6-C7 -94°	0.094
3	O1-C2-N3-F4 145°; O1-C2-N5-C6 163°; C2-N5-C6-C7 -66°	0.201
4	O1-C2-N3-F4 -15°; O1-C2-N5-C6 -176°; C2-N5-C6-C7 116°	0.222
5	O1-C2-N3-F4 -4°; O1-C2-N5-C6 0°; C2-N5-C6-C7 1°	0.229

15
O=C(NF)Nc1ccco1 conformer 1, 0.000 eV
O -1.271 -1.695 -1.028
C -1.636 -0.575 -0.758
N -2.949 -0.180 -1.132
F -3.387 0.923 -0.362
N -0.891 0.407 -0.202
C 0.439 0.236 0.150
C 1.323 -0.786 0.057
C 2.539 -0.268 0.622
C 2.288 1.004 1.001
O 0.987 1.334 0.715
H -3.594 -0.926 -0.897
H -1.322 1.293 -0.000
H 1.128 -1.758 -0.352
H 3.475 -0.787 0.727
H 2.872 1.778 1.459

15
O=C(NF)Nc1ccco1 conformer 2, 0.094 eV
O 0.615 -2.044 -0.830
C -0.138 -1.857 0.092
N -0.786 -2.976 0.675
F -1.230 -2.689 1.987
N -0.510 -0.655 0.608
C -0.080 0.535 0.030
C 0.971 1.348 0.292
C 0.884 2.417 -0.654
C -0.212 2.160 -1.410
O -0.818 1.014 -1.008
H -0.113 -3.726 0.791
H -1.169 -0.643 1.367
H 1.713 1.192 1.054
H 1.547 3.256 -0.758
H -0.673 2.669 -2.235

15
O=C(NF)Nc1ccco1 conformer 3, 0.201 eV
O 0.601 -0.292 3.280
C 0.153 -0.238 2.158
N -0.943 -1.065 1.823
F -1.827 -0.441 0.922
N 0.697 0.508 1.156
C 0.447 0.380 -0.207
C 0.712 -0.605 -1.098
C 0.175 -0.157 -2.346
C -0.359 1.066 -2.107
O -0.207 1.413 -0.802
H -1.493 -1.204 2.663
H 1.493 1.047 1.458
H 1.214 -1.530 -0.883
H 0.190 -0.671 -3.289
H -0.852 1.789 -2.729

15
O=C(NF)Nc1ccco1 conformer 4, 0.222 eV
O -1.965 -0.886 -2.562
C -1.306 -0.763 -1.568
N -1.031 -1.805 -0.650
F -1.898 -2.862 -0.893
N -0.656 0.402 -1.220
C 0.182 0.569 -0.129
C 1.500 0.858 -0.012
C 1.764 0.950 1.392
C 0.591 0.690 2.016
O -0.399 0.469 1.105
H -1.206 -1.534 0.312
H -0.773 1.151 -1.880
H 2.194 0.974 -0.826
H 2.703 1.164 1.869
H 0.300 0.623 3.047

**C=C[C@@](O)(CC(F)(F)F)OC**

conformer	shape	energy above the lowest (eV)
1	C1-C2-C3-O4 -10°; C2-C3-O4-H15 173°; C2-C3-C5-C6 171°; C3-C5-C6-F7 46°; C2-C3-O10-C11 61°	0.000
2	C1-C2-C3-O4 152°; C2-C3-O4-H15 173°; C2-C3-C5-C6 176°; C3-C5-C6-F7 46°; C2-C3-O10-C11 67°	0.041
3	C1-C2-C3-O4 114°; C2-C3-O4-H15 -48°; C2-C3-C5-C6 66°; C3-C5-C6-F7 -58°; C2-C3-O10-C11 175°	0.051
4	C1-C2-C3-O4 -10°; C2-C3-O4-H15 -176°; C2-C3-C5-C6 58°; C3-C5-C6-F7 -180°; C2-C3-O10-C11 54°	0.069
5	C1-C2-C3-O4 155°; C2-C3-O4-H15 170°; C2-C3-C5-C6 -72°; C3-C5-C6-F7 -71°; C2-C3-O10-C11 65°	0.073

**O=S(=O)(Nc1ccccc1)c1nccnn1**

conformer	shape	energy above the lowest (eV)
1	O1-S2-N4-C5 174°; S2-N4-C5-C6 64°; O1-S2-C11-N12 100°	0.000
2	O1-S2-N4-C5 -170°; S2-N4-C5-C6 125°; O1-S2-C11-N12 69°	0.046
3	O1-S2-N4-C5 -168°; S2-N4-C5-C6 128°; O1-S2-C11-N12 68°	0.047
4	O1-S2-N4-C5 81°; S2-N4-C5-C6 -113°; O1-S2-C11-N12 -104°	0.215

**CC(C)c1ccnc(Cl)n1**

conformer	shape	energy above the lowest (eV)
1	C1-C2-C4-C5 119°	0.000
2	C1-C2-C4-C5 62°	0.039

19
CC(C)c1ccnc(Cl)n1 conformer 1, 0.000 eV
C -1.116 0.737 1.688
C 0.206 0.719 0.922
C 1.291 0.003 1.722
C 0.021 0.051 -0.412
C 0.242 0.706 -1.619
C 0.038 -0.018 -2.782
N -0.354 -1.295 -2.776
C -0.533 -1.810 -1.569
Cl -1.041 -3.460 -1.527
N -0.374 -1.229 -0.392
H -1.454 -0.282 1.866
H -1.889 1.263 1.129
H -0.987 1.235 2.648
H 0.522 1.747 0.732
H 1.000 -1.031 1.898
H 2.243 0.005 1.191
H 1.434 0.494 2.684
H 0.560 1.737 -1.648
H 0.191 0.427 -3.756

19
CC(C)c1ccnc(Cl)n1 conformer 2, 0.039 eV
C 0.561 1.430 -1.490
C 1.009 0.583 -0.301
C 1.925 -0.553 -0.752
C -0.178 0.047 0.453
C -1.105 -0.815 -0.132
C -2.156 -1.245 0.655
N -2.306 -0.867 1.930
C -1.367 -0.051 2.374
Cl -1.527 0.458 4.016
N -0.314 0.433 1.727
H 0.022 0.824 -2.219
H -0.091 2.242 -1.173
H 1.428 1.861 -1.990
H 1.547 1.216 0.405
H 1.420 -1.200 -1.470
H 2.813 -0.147 -1.235
H 2.243 -1.164 0.092
H -1.010 -1.137 -1.158
H -2.913 -1.915 0.268

**CCOC(F)(F)[C@@H]1N(C(N)=O)CCC[C@@]1(C(=O)O)C(=O)OC**

conformer	shape	energy above the lowest (eV)
1	C1-C2-O3-C4 104°; C2-O3-C4-F5 -53°; O3-C4-C7-N8 -48°; C7-N8-C9-N10 23°; N8-C9-N10-H29 171°; hydrogen bond N10-H···O20 2.16 Å	0.000
2	C1-C2-O3-C4 -179°; C2-O3-C4-F5 -60°; O3-C4-C7-N8 -56°; C7-N8-C9-N10 -16°; N8-C9-N10-H29 -174°; hydrogen bond N10-H···O3 2.22 Å	0.028
3	C1-C2-O3-C4 66°; C2-O3-C4-F5 -78°; O3-C4-C7-N8 -61°; C7-N8-C9-N10 -15°; N8-C9-N10-H29 -173°; hydrogen bond N10-H···O3 2.21 Å	0.054
4	C1-C2-O3-C4 177°; C2-O3-C4-F5 -166°; O3-C4-C7-N8 -172°; C7-N8-C9-N10 20°; N8-C9-N10-H29 41°	0.101
5	C1-C2-O3-C4 105°; C2-O3-C4-F5 -51°; O3-C4-C7-N8 -44°; C7-N8-C9-N10 174°; N8-C9-N10-H29 -40°	0.133

**CCOC(F)(F)[C@@H]1N(C(N)=O)CCC[C@]1(C(=O)O)C(=O)OC**

conformer	shape	energy above the lowest (eV)
1	C1-C2-O3-C4 100°; C2-O3-C4-F5 63°; O3-C4-C7-N8 -170°; C7-N8-C9-N10 19°; N8-C9-N10-H29 172°; hydrogen bond N10-H···O17 2.18 Å	0.000
2	C1-C2-O3-C4 -104°; C2-O3-C4-F5 56°; O3-C4-C7-N8 69°; C7-N8-C9-N10 18°; N8-C9-N10-H29 173°; hydrogen bond N10-H···O17 2.17 Å	0.057
3	C1-C2-O3-C4 -105°; C2-O3-C4-F5 -65°; O3-C4-C7-N8 68°; C7-N8-C9-N10 -15°; N8-C9-N10-H29 -42°	0.075
4	C1-C2-O3-C4 108°; C2-O3-C4-F5 62°; O3-C4-C7-N8 66°; C7-N8-C9-N10 -17°; N8-C9-N10-H29 -40°	0.137
5	C1-C2-O3-C4 105°; C2-O3-C4-F5 61°; O3-C4-C7-N8 69°; C7-N8-C9-N10 -173°; N8-C9-N10-H29 170°	0.160